Reaction energies (computed, isolated molecules, 298.15 K, machine-learned potential, ±0.03 eV)

| reaction | heat of reaction (eV) |
| --- | --- |
| Oc1cccc(NCF)c1 + O[N+](=O)[O-] (nitric acid) = O=[N+]([O-])c1c(O)cccc1NCF + O (water) | -1.423 |
| Oc1cccc(NCF)c1 + ClCl (chlorine) = Oc1ccc(Cl)c(NCF)c1 + Cl (hydrogen chloride) | -1.292 |
| Oc1cccc(NCF)c1 + O[N+](=O)[O-] (nitric acid) = O=[N+]([O-])c1ccc(O)cc1NCF + O (water) | -1.405 |
| Oc1cccc(NCF)c1 + ClCl (chlorine) = Oc1cccc(NC(F)Cl)c1 + Cl (hydrogen chloride) | -1.258 |
| CN(C)CCc1cccc([N+](=O)[O-])c1 + ClCl (chlorine) = CN(C)CCc1ccc(Cl)c([N+](=O)[O-])c1 + Cl (hydrogen chloride) | -0.975 |
| CN(C)CCc1cccc([N+](=O)[O-])c1 + C (methane) = CCc1cccc([N+](=O)[O-])c1 + CN(C)C (trimethylamine) | 0.163 |
| CN(C)CCc1cccc([N+](=O)[O-])c1 + O[N+](=O)[O-] (nitric acid) = CN(C)CCc1ccc([N+](=O)[O-])c([N+](=O)[O-])c1 + O (water) | -0.862 |
| CN(C)CCc1cccc([N+](=O)[O-])c1 + ClCl (chlorine) = CN(CCl)CCc1cccc([N+](=O)[O-])c1 + Cl (hydrogen chloride) | -1.498 |
| O=[N+]([O-])c1ccc(C2CC2)nn1 + 3 [H][H] (hydrogen) = Nc1ccc(C2CC2)nn1 + 2 O (water) | -5.135 |
| O=[N+]([O-])c1ccc(C2CC2)nn1 + [H][H] (hydrogen) = CC(C)c1ccc([N+](=O)[O-])nn1 | -1.533 |
| O=[N+]([O-])c1ccc(C2CC2)nn1 + O[N+](=O)[O-] (nitric acid) = O=[N+]([O-])c1cc(C2CC2)nnc1[N+](=O)[O-] + O (water) | -0.767 |
| O=[N+]([O-])c1ccc(C2CC2)nn1 + ClCl (chlorine) = O=[N+]([O-])c1nnc(C2CC2)cc1Cl + Cl (hydrogen chloride) | -1.019 |
| CP(C)N1CCCCC1 + ClCl (chlorine) = CP(CCl)N1CCCCC1 + Cl (hydrogen chloride) | -1.173 |
| CP(C)N1CCCCC1 + ClCl (chlorine) = CP(C)N1CCC(Cl)CC1 + Cl (hydrogen chloride) | -1.392 |
| CS(=O)(=O)CC(=O)CC(O)c1ccc(Cl)cc1 = CS(=O)(=O)CC(=O)CC(=O)c1ccc(Cl)cc1 + [H][H] (hydrogen) | 0.647 |
| CS(=O)(=O)CC(=O)CC(O)c1ccc(Cl)cc1 + C#N (hydrogen cyanide) = CS(=O)(=O)CC(O)(C#N)CC(O)c1ccc(Cl)cc1 | -0.401 |
| CS(=O)(=O)CC(=O)CC(O)c1ccc(Cl)cc1 + ClCl (chlorine) = CS(=O)(=O)CC(=O)C(Cl)C(O)c1ccc(Cl)cc1 + Cl (hydrogen chloride) | -1.143 |
| CS(=O)(=O)CC(=O)CC(O)c1ccc(Cl)cc1 + CO (methanol) = COC(O)(CC(O)c1ccc(Cl)cc1)CS(C)(=O)=O | -0.382 |
| Oc1ccncc1C1CC1 + ClCl (chlorine) = Oc1ccncc1C1CC1Cl + Cl (hydrogen chloride) | -1.211 |
| Oc1ccncc1C1CC1 + O[N+](=O)[O-] (nitric acid) = O=[N+]([O-])c1cncc(C2CC2)c1O + O (water) | -1.321 |
| Oc1ccncc1C1CC1 + ClCl (chlorine) = Oc1cc(Cl)ncc1C1CC1 + Cl (hydrogen chloride) | -1.337 |
| Oc1ccncc1C1CC1 + ClCl (chlorine) = Oc1c(Cl)cncc1C1CC1 + Cl (hydrogen chloride) | -1.221 |
| CC(C)CCS(C)=O + ClCl (chlorine) = CC(C)CCS(=O)CCl + Cl (hydrogen chloride) | -1.099 |
| CC(C)CCS(C)=O + ClCl (chlorine) = CS(=O)CCC(C)(C)Cl + Cl (hydrogen chloride) | -1.470 |
| CC(C)CCS(C)=O + C (methane) = CC (ethane) + CCCCS(C)=O | 0.177 |
| CN(C)CC(=O)C=CCc1ccccc1 + [H][H] (hydrogen) = CN(C)CC(=O)CCCc1ccccc1 | -1.210 |
| CN(C)CC(=O)C=CCc1ccccc1 + C (methane) = C=CC(=O)CN(C)C + CCc1ccccc1 (ethylbenzene) | 0.276 |
| CN(C)CC(=O)C=CCc1ccccc1 + O (water) = CN(C)CC(=O)CC(O)Cc1ccccc1 | -0.446 |
| CN(C)CC(=O)C=CCc1ccccc1 + O (water) = CN(C)CC(O)(O)C=CCc1ccccc1 | -0.163 |
| CC(N=O)c1ccc(C(F)(F)F)cc1 + O[N+](=O)[O-] (nitric acid) = CC(N=O)c1ccc(C(F)(F)F)c([N+](=O)[O-])c1 + O (water) | -0.935 |
| CC(N=O)c1ccc(C(F)(F)F)cc1 + ClCl (chlorine) = O=NC(CCl)c1ccc(C(F)(F)F)cc1 + Cl (hydrogen chloride) | -1.136 |
| CC(N=O)c1ccc(C(F)(F)F)cc1 + ClCl (chlorine) = CC(Cl)(N=O)c1ccc(C(F)(F)F)cc1 + Cl (hydrogen chloride) | -1.236 |
| CC(N=O)c1ccc(C(F)(F)F)cc1 + O[N+](=O)[O-] (nitric acid) = CC(N=O)c1ccc(C(F)(F)F)cc1[N+](=O)[O-] + O (water) | -1.099 |
| CC(=O)C1CC(=O)N(C=O)C1 + C#N (hydrogen cyanide) = CC(O)(C#N)C1CC(=O)N(C=O)C1 | -0.481 |
| CC(=O)C1CC(=O)N(C=O)C1 + ClCl (chlorine) = CC(=O)C1CN(C=O)C(=O)C1Cl + Cl (hydrogen chloride) | -1.107 |
| CC(=O)C1CC(=O)N(C=O)C1 + [H][H] (hydrogen) = CC(O)C1CC(=O)N(C=O)C1 | -0.674 |
| CC(=O)C1CC(=O)N(C=O)C1 + O (water) = CC(O)(O)C1CC(=O)N(C=O)C1 | -0.299 |
| CCCC(=O)C(=O)CS + C#N (hydrogen cyanide) = CCCC(O)(C#N)C(=O)CS | -0.481 |
| CCCC(=O)C(=O)CS + CO (methanol) = CCCC(=O)C(O)(CS)OC | -0.504 |
| CCCC(=O)C(=O)CS + O (water) = CCCC(=O)C(O)(O)CS | -0.449 |
| CCCC(=O)C(=O)CS + [H][H] (hydrogen) = CCCC(O)C(=O)CS | -0.797 |
| COC(=O)C(O)C=CC(N)=O + Br (hydrogen bromide) = COC(=O)C(O)C(Br)CC(N)=O | -0.666 |
| COC(=O)C(O)C=CC(N)=O + Cl (hydrogen chloride) = COC(=O)C(O)CC(Cl)C(N)=O | -0.611 |
| COC(=O)C(O)C=CC(N)=O + BrBr (bromine) = COC(=O)C(O)C(Br)C(Br)C(N)=O | -1.025 |
| COC(=O)C(O)C=CC(N)=O + C (methane) = C=CC(O)C(=O)OC + CC(N)=O (acetamide) | 0.255 |